# Electron affinities of radicals (calculated, isolated molecules, 298.15 K, ±2 kJ/mol)

radical: anion, electron affinity (kJ/mol)
[CH2]C(=O)Nc1c[nH]c(Cc2ccccc2)n1: [CH2-]C(=O)Nc1c[nH]c(Cc2ccccc2)n1, 157
CC(=O)[N]c1c[nH]c(Cc2ccccc2)n1: CC(=O)[N-]c1c[nH]c(Cc2ccccc2)n1, 226
CC(=O)NC1=C[N]C(Cc2ccccc2)=N1: CC(=O)Nc1c[n-]c(Cc2ccccc2)n1, 252
[CH2]C(=O)Nc1c[nH]c(Cl)n1: [CH2-]C(=O)Nc1c[nH]c(Cl)n1, 175
CC(=O)[N]c1c[nH]c(Cl)n1: CC(=O)[N-]c1c[nH]c(Cl)n1, 251
CC(=O)NC1=C[N]C(Cl)=N1: CC(=O)Nc1c[n-]c(Cl)n1, 274